Acidities (calculated, gas phase, 298.15 K, ±2 kJ/mol):

**CC(=O)Oc1cnccc1C(C)C**

ion formed	atom	deprotonation enthalpy (kJ/mol)
[CH2-]C(=O)Oc1cnccc1C(C)C	C	1502.0

**CC(=O)Oc1cnccc1C(F)(F)F**

ion formed	atom	deprotonation enthalpy (kJ/mol)
[CH2-]C(=O)Oc1cnccc1C(F)(F)F	C	1476.7

**CC(=O)Oc1cnccc1C1CC1**

ion formed	atom	deprotonation enthalpy (kJ/mol)
[CH2-]C(=O)Oc1cnccc1C1CC1	C	1501.7

**CC(=O)Oc1cnccc1CO**

ion formed	atom	deprotonation enthalpy (kJ/mol)
[CH2-]C(=O)Oc1cnccc1CO	C	1464.9
CC(=O)Oc1cnccc1C[O-]	O	1501.6

**CC(=O)Oc1cnccc1Cc1ccccc1**

ion formed	atom	deprotonation enthalpy (kJ/mol)
[CH2-]C(=O)Oc1cnccc1Cc1ccccc1	C	1490.8

**CC(=O)Oc1cnccc1Cl**

ion formed	atom	deprotonation enthalpy (kJ/mol)
[CH2-]C(=O)Oc1cnccc1Cl	C	1489.0

**CC(=O)Oc1cnccc1F**

ion formed	atom	deprotonation enthalpy (kJ/mol)
[CH2-]C(=O)Oc1cnccc1F	C	1500.4

**CC(=O)Oc1cnccc1N(C)C**

ion formed	atom	deprotonation enthalpy (kJ/mol)
[CH2-]C(=O)Oc1cnccc1N(C)C	C	1506.0